## Reaction enthalpies from bond strengths, computed (isolated molecules, 298.15 K, bond dissociation enthalpies in kcal/mol, ±0.6 kcal/mol)

C=CC1CCCC(S(C)(=O)=O)O1 + CCl (chloromethane) -> CS(C)(=O)=O (dimethyl sulfone) + C=CC1CCCC(Cl)O1: ΔH -5.5 kcal/mol
  broken: S-C in C=CC1CCCC(S(C)(=O)=O)O1 68.4, C-Cl in CCl (chloromethane) 83.6
  formed: S-C in CS(C)(=O)=O (dimethyl sulfone) 72.3, C-Cl in C=CC1CCCC(Cl)O1 85.2

C=CC1CCCC(SC)O1 + OO (hydrogen peroxide) -> C=CO (vinyl alcohol) + CSC1CCCC(O)O1: ΔH -59.6 kcal/mol
  broken: C-C in C=CC1CCCC(SC)O1 99.0, O-O in OO (hydrogen peroxide) 50.1
  formed: C-O in C=CO (vinyl alcohol) 109.7, C-O in CSC1CCCC(O)O1 99.0